Effects of one substituent, computed (isolated molecules, 298.15 K, ±2 kJ/mol)

Bond dissociation enthalpy:

substituent	molecule	product	bond dissociation enthalpy (kJ/mol)
hydroxy	CC(O)CO	[CH2]C(O)CO + [H]	427.2
acetamido	CC(=O)NCC(C)O	[CH2]C(O)CNC(C)=O + [H]	429.4
methoxycarbonyl	COC(=O)CC(C)O	[CH2]C(O)CC(=O)OC + [H]	430.6
methylsulfonyl	CC(O)CS(C)(=O)=O	[CH2]C(O)CS(C)(=O)=O + [H]	431.4
cyano	CC(O)CC#N	[CH2]C(O)CC#N + [H]	431.8

Imine formation with methylamine with CN:

substituent	molecule	product	reaction enthalpy (kJ/mol)
cyano	N#CC(O)CC(=O)CBr	CN=C(CBr)CC(O)C#N + O	-16.1
4-cyanophenyl	N#Cc1ccc(C(O)CC(=O)CBr)cc1	CN=C(CBr)CC(O)c1ccc(C#N)cc1 + O	-11.5
ethynyl	C#CC(O)CC(=O)CBr	C#CC(O)CC(CBr)=NC + O	-11.2
vinyl	C=CC(O)CC(=O)CBr	C=CC(O)CC(CBr)=NC + O	-6.2
phenoxy	O=C(CBr)CC(O)Oc1ccccc1	CN=C(CBr)CC(O)Oc1ccccc1 + O	-1.2